# Computed effects of one substituent (gas phase, 298.15 K, machine-learned potential, ±0.6 kcal/mol)

## Bond dissociation enthalpy

substituent    molecule                        product                               bond dissociation enthalpy (kcal/mol)
4-aminophenyl  Cc1ccc(CC(O)(O)c2ccc(N)cc2)cc1  Cc1ccc(C[C](O)c2ccc(N)cc2)cc1 + [OH]  90.2
cyclopropyl    Cc1ccc(CC(O)(O)C2CC2)cc1        Cc1ccc(C[C](O)C2CC2)cc1 + [OH]        99.6
methylthio     CSC(O)(O)Cc1ccc(C)cc1           CS[C](O)Cc1ccc(C)cc1 + [OH]           95.8
methyl         Cc1ccc(CC(C)(O)O)cc1            C[C](O)Cc1ccc(C)cc1 + [OH]            100.4
2-oxopropyl    CC(=O)CC(O)(O)Cc1ccc(C)cc1      CC(=O)C[C](O)Cc1ccc(C)cc1 + [OH]      99.8
H              Cc1ccc(CC(O)O)cc1               Cc1ccc(C[CH]O)cc1 + [OH]              100.2

## Deprotonation enthalpy

substituent     molecule                       product                           deprotonation enthalpy (kcal/mol)
aminomethyl     NCCNC(=O)NCc1ccccc1            NCC[N-]C(=O)NCc1ccccc1            353.9
nitro           O=C(NCc1ccccc1)NC[N+](=O)[O-]  O=C([N-]C[N+](=O)[O-])NCc1ccccc1  340.4
cyclopropyl     O=C(NCc1ccccc1)NCC1CC1         O=C([N-]CC1CC1)NCc1ccccc1         356.8
hydroxymethyl   O=C(NCCO)NCc1ccccc1            O=C([N-]CCO)NCc1ccccc1            348.0
methyl          CCNC(=O)NCc1ccccc1             CC[N-]C(=O)NCc1ccccc1             357.5
acetyl          CC(=O)CNC(=O)NCc1ccccc1        CC(=O)C[N-]C(=O)NCc1ccccc1        349.3
acetamido       CC(=O)NCNC(=O)NCc1ccccc1       CC(=O)NC[N-]C(=O)NCc1ccccc1       349.3
methylsulfonyl  CS(=O)(=O)CNC(=O)NCc1ccccc1    CS(=O)(=O)C[N-]C(=O)NCc1ccccc1    339.3

## Proton affinity

substituent  molecule                       product                            proton affinity (kcal/mol)
acetoxy      CC(=O)ON1CCC(C(C)=O)CC1=O      CC(=O)ON1CCC(C(C)=O)CC1=[OH+]      215.5
H            CC(=O)C1CCNC(=O)C1             CC(=O)C1CCNC(=[OH+])C1             220.3
methoxy      CON1CCC(C(C)=O)CC1=O           CON1CCC(C(C)=O)CC1=[OH+]           223.5
isopropyl    CC(=O)C1CCN(C(C)C)C(=O)C1      CC(=O)C1CCN(C(C)C)C(=[OH+])C1      226.5
acetamido    CC(=O)NN1CCC(C(C)=O)CC1=O      CC(=O)NN1CCC(C(C)=O)CC1=[OH+]      220.8
benzyl       CC(=O)C1CCN(Cc2ccccc2)C(=O)C1  CC(=O)C1CCN(Cc2ccccc2)C(=[OH+])C1  225.4
tert-butyl   CC(=O)C1CCN(C(C)(C)C)C(=O)C1   CC(=O)C1CCN(C(C)(C)C)C(=[OH+])C1   226.7
aminomethyl  CC(=O)C1CCN(CN)C(=O)C1         CC(=O)C1CCN(CN)C(=[OH+])C1         226.5